Computed effects of one substituent (isolated molecules, 298.15 K, from a machine-learned potential, ±0.6 kcal/mol):

Bond dissociation enthalpy:

substituent      molecule                    product                            bond dissociation enthalpy (kcal/mol)
amino            NCC(=O)CC(O)c1ccccc1        NC[C]=O + [CH2]C(O)c1ccccc1        87.0
H                CC(=O)CC(O)c1ccccc1         C[C]=O + [CH2]C(O)c1ccccc1         87.2
isopropyl        CC(C)CC(=O)CC(O)c1ccccc1    CC(C)C[C]=O + [CH2]C(O)c1ccccc1    87.4
methoxycarbonyl  COC(=O)CC(=O)CC(O)c1ccccc1  COC(=O)C[C]=O + [CH2]C(O)c1ccccc1  87.9
isopropenyl      C=C(C)CC(=O)CC(O)c1ccccc1   C=C(C)C[C]=O + [CH2]C(O)c1ccccc1   88.1
propynyl         CC#CCC(=O)CC(O)c1ccccc1     CC#CC[C]=O + [CH2]C(O)c1ccccc1     88.3
acetyl           CC(=O)CC(=O)CC(O)c1ccccc1   CC(=O)C[C]=O + [CH2]C(O)c1ccccc1   88.9
carboxymethyl    O=C(O)CCC(=O)CC(O)c1ccccc1  O=[C]CCC(=O)O + [CH2]C(O)c1ccccc1  89.1

substituent      molecule                            product                                     bond dissociation enthalpy (kcal/mol)
ethyl            CCCOC(=O)c1cccc(C2CC2)c1            CCCOC(=O)c1[c]c(C2CC2)ccc1 + [H]            112.9
hydroxy          O=C(OCO)c1cccc(C2CC2)c1             O=C(OCO)c1[c]c(C2CC2)ccc1 + [H]             113.0
carboxy          O=C(O)COC(=O)c1cccc(C2CC2)c1        O=C(O)COC(=O)c1[c]c(C2CC2)ccc1 + [H]        113.1
methyl           CCOC(=O)c1cccc(C2CC2)c1             CCOC(=O)c1[c]c(C2CC2)ccc1 + [H]             113.1
H                COC(=O)c1cccc(C2CC2)c1              COC(=O)c1[c]c(C2CC2)ccc1 + [H]              113.1
methylthio       CSCOC(=O)c1cccc(C2CC2)c1            CSCOC(=O)c1[c]c(C2CC2)ccc1 + [H]            113.2
formyl           O=CCOC(=O)c1cccc(C2CC2)c1           O=CCOC(=O)c1[c]c(C2CC2)ccc1 + [H]           113.2
methylsulfonyl   CS(=O)(=O)COC(=O)c1cccc(C2CC2)c1    CS(=O)(=O)COC(=O)c1[c]c(C2CC2)ccc1 + [H]    113.2
ethynyl          C#CCOC(=O)c1cccc(C2CC2)c1           C#CCOC(=O)c1[c]c(C2CC2)ccc1 + [H]           113.3
acetamido        CC(=O)NCOC(=O)c1cccc(C2CC2)c1       CC(=O)NCOC(=O)c1[c]c(C2CC2)ccc1 + [H]       113.3
cyano            N#CCOC(=O)c1cccc(C2CC2)c1           N#CCOC(=O)c1[c]c(C2CC2)ccc1 + [H]           113.3
bromo            O=C(OCBr)c1cccc(C2CC2)c1            O=C(OCBr)c1[c]c(C2CC2)ccc1 + [H]            113.9
trifluoromethyl  O=C(OCC(F)(F)F)c1cccc(C2CC2)c1      O=C(OCC(F)(F)F)c1[c]c(C2CC2)ccc1 + [H]      114.0
nitro            O=C(OC[N+](=O)[O-])c1cccc(C2CC2)c1  O=C(OC[N+](=O)[O-])c1[c]c(C2CC2)ccc1 + [H]  114.1
carbamoyl        NC(=O)COC(=O)c1cccc(C2CC2)c1        NC(=O)COC(=O)c1[c]c(C2CC2)ccc1 + [H]        114.1
vinyl            C=CCOC(=O)c1cccc(C2CC2)c1           C=CCOC(=O)c1[c]c(C2CC2)ccc1 + [H]           114.1
tert-butyl       CC(C)(C)COC(=O)c1cccc(C2CC2)c1      CC(C)(C)COC(=O)c1[c]c(C2CC2)ccc1 + [H]      114.2
aminomethyl      NCCOC(=O)c1cccc(C2CC2)c1            NCCOC(=O)c1[c]c(C2CC2)ccc1 + [H]            114.2
acetyl           CC(=O)COC(=O)c1cccc(C2CC2)c1        CC(=O)COC(=O)c1[c]c(C2CC2)ccc1 + [H]        114.2
chloro           O=C(OCCl)c1cccc(C2CC2)c1            O=C(OCCl)c1[c]c(C2CC2)ccc1 + [H]            114.4

Proton affinity:

substituent    molecule                   product                         proton affinity (kcal/mol)
H              CC(=O)C(C)(N)C#N           CC(=O)C(C)([NH3+])C#N           207.1
ethynyl        C#CCC(N)(C#N)C(C)=O        C#CCC([NH3+])(C#N)C(C)=O        208.9
methylthio     CSCC(N)(C#N)C(C)=O         CSCC([NH3+])(C#N)C(C)=O         212.6
2-furyl        CC(=O)C(N)(C#N)Cc1ccco1    CC(=O)C([NH3+])(C#N)Cc1ccco1    213.8
benzyl         CC(=O)C(N)(C#N)CCc1ccccc1  CC(=O)C([NH3+])(C#N)CCc1ccccc1  218.1
methoxymethyl  COCCC(N)(C#N)C(C)=O        COCCC([NH3+])(C#N)C(C)=O        220.4